Computed forces (eV/Å, ±0.009) and positions (Å), a distorted molecule. Atoms in the order of the SMILES, hydrogens last

CC(C)CC(=O)[N+](=O)[O-]

Energy above the relaxed shape: 0.149 eV

C1: force (-1.786, -2.116, -2.159); at (1.657, 1.349, -0.411)
C2: force (-0.027, -0.060, -0.049); at (0.705, 0.466, 0.385)
C3: force (-0.016, -0.032, 0.014); at (-0.247, 1.316, 1.219)
C4: force (0.007, -0.004, 0.009); at (-0.062, -0.443, -0.569)
C5: force (-0.011, -0.010, 0.008); at (-0.803, -1.527, 0.140)
O6: force (-0.002, -0.002, 0.011); at (-0.776, -1.850, 1.275)
N7: force (0.000, -0.014, 0.024); at (-1.733, -2.367, -0.804)
O8: force (0.009, 0.013, -0.014); at (-2.430, -3.205, -0.277)
O9: force (-0.007, 0.002, -0.020); at (-1.668, -2.109, -1.998)
H10: force (-0.044, -0.042, -0.047); at (2.373, 0.755, -0.979)
H11: force (1.905, 2.250, 2.290); at (2.169, 1.955, 0.200)
H12: force (-0.034, -0.046, -0.048); at (1.103, 1.974, -1.114)
H13: force (-0.005, 0.012, -0.007); at (1.288, -0.167, 1.058)
H14: force (0.005, 0.015, 0.010); at (0.311, 1.947, 1.908)
H15: force (-0.008, 0.013, -0.011); at (-0.837, 1.967, 0.572)
H16: force (0.020, 0.013, -0.008); at (-0.929, 0.702, 1.805)
H17: force (0.000, 0.002, 0.001); at (0.604, -0.934, -1.283)
H18: force (-0.006, 0.004, -0.005); at (-0.771, 0.120, -1.179)

Bond to hydrogen, length, relaxed length, force on H away from its neighbour:
C1–H10 1.090 1.090 0.018
C1–H11 1.001 1.088 3.733
C1–H12 1.092 1.092 0.022
C2–H13 1.092 1.092 -0.014
C3–H14 1.088 1.088 0.018
C3–H15 1.091 1.091 0.019
C3–H16 1.089 1.089 -0.024
C4–H17 1.093 1.093 -0.002
C4–H18 1.092 1.092 0.009